**Bond lengths and angles, calculated (isolated molecules, atoms numbered as in the SMILES, hydrogens last)**

**CC(=O)N[C@@H](O[C@@H]1CSCN1)[C@@H]1CCNC1**

| bond | length (Å) |
| --- | --- |
| C1-C2 | 1.505 |
| C2=O3 | 1.218 |
| C2-N4 | 1.369 |
| N4-C5 | 1.439 |
| C5-O6 | 1.419 |
| O6-C7 | 1.412 |
| C7-C8 | 1.540 |
| C8-S9 | 1.817 |
| S9-C10 | 1.840 |
| C10-N11 | 1.444 |
| C5-C12 | 1.513 |
| C12-C13 | 1.546 |
| C13-C14 | 1.530 |
| C14-N15 | 1.461 |
| N15-C16 | 1.459 |
| N11-C7 | 1.455 |
| C16-C12 | 1.534 |
| C1-H17 | 1.090 |
| C1-H18 | 1.085 |
| C1-H19 | 1.088 |
| N4-H20 | 1.007 |
| C5-H21 | 1.093 |
| C7-H22 | 1.091 |
| C8-H23 | 1.088 |
| C8-H24 | 1.086 |
| C10-H25 | 1.086 |
| C10-H26 | 1.087 |
| N11-H27 | 1.014 |
| C12-H28 | 1.091 |
| C13-H29 | 1.087 |
| C13-H30 | 1.089 |
| C14-H31 | 1.088 |
| C14-H32 | 1.099 |
| N15-H33 | 1.011 |
| C16-H34 | 1.100 |
| C16-H35 | 1.088 |

| angle | value (degrees) |
| --- | --- |
| C1-C2-O3 | 122.7 |
| C1-C2-N4 | 114.7 |
| O3-C2-N4 | 122.6 |
| C2-N4-C5 | 121.5 |
| N4-C5-O6 | 113.0 |
| N4-C5-C12 | 110.7 |
| O6-C5-C12 | 106.6 |
| C5-O6-C7 | 115.1 |
| O6-C7-C8 | 106.9 |
| O6-C7-N11 | 110.2 |
| C8-C7-N11 | 109.5 |
| C7-C8-S9 | 107.2 |
| C8-S9-C10 | 91.2 |
| S9-C10-N11 | 107.7 |

**CC(=O)N[C@@H](O[C@@H]1CSCN1)[C@H]1CCNC1**

| bond | length (Å) |
| --- | --- |
| C1-C2 | 1.505 |
| C2=O3 | 1.218 |
| C2-N4 | 1.368 |
| N4-C5 | 1.438 |
| C5-O6 | 1.422 |
| O6-C7 | 1.411 |
| C7-C8 | 1.533 |
| C8-S9 | 1.816 |
| S9-C10 | 1.847 |
| C10-N11 | 1.445 |
| C5-C12 | 1.520 |
| C12-C13 | 1.544 |
| C13-C14 | 1.539 |
| C14-N15 | 1.463 |
| N15-C16 | 1.461 |
| N11-C7 | 1.455 |
| C16-C12 | 1.551 |
| C1-H17 | 1.085 |
| C1-H18 | 1.088 |
| C1-H19 | 1.090 |
| N4-H20 | 1.006 |
| C5-H21 | 1.091 |
| C7-H22 | 1.091 |
| C8-H23 | 1.088 |
| C8-H24 | 1.087 |
| C10-H25 | 1.087 |
| C10-H26 | 1.086 |
| N11-H27 | 1.014 |
| C12-H28 | 1.090 |
| C13-H29 | 1.090 |
| C13-H30 | 1.089 |
| C14-H31 | 1.088 |
| C14-H32 | 1.092 |
| N15-H33 | 1.014 |
| C16-H34 | 1.091 |
| C16-H35 | 1.090 |

| angle | value (degrees) |
| --- | --- |
| C1-C2-O3 | 122.5 |
| C1-C2-N4 | 114.8 |
| O3-C2-N4 | 122.7 |
| C2-N4-C5 | 121.8 |
| N4-C5-O6 | 112.9 |
| N4-C5-C12 | 111.0 |
| O6-C5-C12 | 106.4 |
| C5-O6-C7 | 115.6 |
| O6-C7-C8 | 107.0 |
| O6-C7-N11 | 109.8 |
| C8-C7-N11 | 108.8 |
| C7-C8-S9 | 106.5 |
| C8-S9-C10 | 91.5 |
| S9-C10-N11 | 108.1 |

**CC(=O)N[C@@H](c1ccc(C)nn1)c1ncc(NN)cc1C(N)=O**

| bond | length (Å) |
| --- | --- |
| C1-C2 | 1.504 |
| C2=O3 | 1.231 |
| C2-N4 | 1.341 |
| N4-C5 | 1.441 |
| C5-C6 | 1.514 |
| C6:C7 | 1.402 |
| C7:C8 | 1.368 |
| C8:C9 | 1.406 |
| C9-C10 | 1.497 |
| C9:N11 | 1.327 |
| N11:N12 | 1.340 |
| C5-C13 | 1.522 |
| C13:N14 | 1.336 |
| N14:C15 | 1.328 |
| C15:C16 | 1.400 |
| C16-N17 | 1.395 |
| N17-N18 | 1.412 |
| C16:C19 | 1.388 |
| C19:C20 | 1.391 |
| C20-C21 | 1.504 |
| C21-N22 | 1.346 |
| C21=O23 | 1.222 |
| N12:C6 | 1.320 |
| C20:C13 | 1.395 |
| C1-H24 | 1.087 |
| C1-H25 | 1.088 |
| C1-H26 | 1.087 |
| N4-H27 | 1.008 |
| C5-H28 | 1.090 |
| C7-H29 | 1.082 |
| C8-H30 | 1.081 |
| C10-H31 | 1.090 |
| C10-H32 | 1.090 |
| C10-H33 | 1.086 |
| C15-H34 | 1.080 |
| N17-H35 | 1.009 |
| N18-H36 | 1.009 |
| N18-H37 | 1.013 |
| C19-H38 | 1.083 |
| N22-H39 | 1.017 |
| N22-H40 | 1.004 |

| angle | value (degrees) |
| --- | --- |
| C1-C2-O3 | 121.3 |
| C1-C2-N4 | 116.3 |
| O3-C2-N4 | 122.4 |
| C2-N4-C5 | 121.7 |
| N4-C5-C6 | 109.3 |
| N4-C5-C13 | 112.1 |
| C6-C5-C13 | 108.7 |
| C5-C6-C7 | 119.9 |
| C5-C6-N12 | 117.5 |
| C7-C6-N12 | 122.7 |
| C6-C7-C8 | 117.0 |
| C7-C8-C9 | 118.1 |
| C8-C9-C10 | 121.3 |
| C8-C9-N11 | 122.1 |